Reaction energies (computed, gas phase, 298.15 K, ±3 kJ/mol):

reaction: type | reaction enthalpy (kJ/mol) | Gibbs energy of reaction (kJ/mol)
CC#Cn1ccc(=O)cc1 + chlorine, ClCl = CC#Cn1ccc(=O)c(Cl)c1 + hydrogen chloride, Cl: chlorination of the aromatic ring | -111.3 | -109.2
CC(=O)Cn1ccc(=O)cc1 + hydroxylamine, NO = CC(Cn1ccc(=O)cc1)=NO + water, O: oxime formation | -52.0 | -46.5
CC(=O)Nn1ccc(=O)cc1 + nitric acid, O[N+](=O)[O-] = CC(=O)Nn1ccc(=O)c([N+](=O)[O-])c1 + water, O: nitration of the aromatic ring with nitric acid | -95.5 | -91.0
CC(=O)n1ccc(=O)cc1 + chlorine, ClCl = O=C(CCl)n1ccc(=O)cc1 + hydrogen chloride, Cl: chlorination of a saturated carbon | -93.0 | -90.6
CC(C)(C)n1ccc(=O)cc1 + methane, C = ethane, CC + CC(C)n1ccc(=O)cc1: exchange of groups with methane | 13.4 | 6.5
CC(C)n1ccc(=O)cc1 + methane, C = ethane, CC + CCn1ccc(=O)cc1: exchange of groups with methane | 20.0 | 14.6
COCn1ccc(=O)cc1 + nitric acid, O[N+](=O)[O-] = COCn1ccc(=O)cc1[N+](=O)[O-] + water, O: nitration of the aromatic ring with nitric acid | -88.4 | -81.3
CS(=O)n1ccc(=O)cc1 + chlorine, ClCl = O=c1ccn(S(=O)CCl)cc1 + hydrogen chloride, Cl: chlorination of a saturated carbon | -101.4 | -98.0
Cn1ccc(=O)cc1 + nitric acid, O[N+](=O)[O-] = Cn1ccc(=O)cc1[N+](=O)[O-] + water, O: nitration of the aromatic ring with nitric acid | -91.0 | -83.5
N#Cn1ccc(=O)cc1 + chlorine, ClCl = N#Cn1ccc(=O)cc1Cl + hydrogen chloride, Cl: chlorination of the aromatic ring | -105.3 | -104.9
NC(=O)n1ccc(=O)cc1 + chlorine, ClCl = NC(=O)n1ccc(=O)c(Cl)c1 + hydrogen chloride, Cl: chlorination of the aromatic ring | -111.8 | -109.8
O=c1cc[nH]cc1 + chlorine, ClCl = O=c1cc[nH]cc1Cl + hydrogen chloride, Cl: chlorination of the aromatic ring | -113.0 | -112.6